Calculated geometry and vibrations (isolated molecules, Å, at the energy minimum)

CC(C)/C=C\[C@@H](O)C(C)(C)C, C10H20O:

31
CC(C)/C=C\[C@@H](O)C(C)(C)C
C -1.6134 0.3580 -0.9507
C -1.9693 -0.4969 -2.1644
H 1.8451 -2.1570 2.4060
H -1.4459 -1.4530 -2.1469
H 1.1348 0.6613 1.4798
C -0.1238 0.7445 -0.9573
H -3.5071 1.3943 -0.9213
C -1.9127 -0.4145 0.3312
H -2.9785 -0.6375 0.3903
C 1.7481 -0.2379 1.4048
H -1.7190 0.0200 -3.0891
C 1.6122 -0.8255 0.0312
H 1.3807 -0.8200 3.4588
H -3.0399 -0.7048 -2.1648
H -1.6431 0.1690 1.2143
H 3.8464 -0.7339 1.5967
C 0.8131 -0.4258 -0.9634
H 0.2150 -1.4877 2.3096
H 3.5569 0.8810 0.9483
H 2.2465 -1.6896 -0.1528
H 0.8429 -0.9722 -1.8999
H 3.3161 0.5611 2.6701
H -1.3651 -1.3560 0.3645
H -2.2059 2.2662 -0.1063
H 0.0466 1.3583 -0.0669
H 1.0513 1.6927 -2.1864
C 3.2031 0.1449 1.6691
H -2.2598 2.2163 -1.8707
C -2.4452 1.6394 -0.9675
C 1.2636 -1.2347 2.4574
O 0.1064 1.5398 -2.1238

Harmonic vibrations (cm^-1): 32, 58, 64, 139, 154, 217, 228, 243, 248, 267, 269, 287, 289, 325, 349, 356, 371, 396, 415, 466, 534, 572, 633, 762, 810, 836, 922, 931, 950, 955, 956, 964, 975, 1015, 1028, 1032, 1062, 1095, 1136, 1169, 1198, 1211, 1252, 1273, 1280, 1319, 1325, 1345, 1367, 1389, 1399, 1400, 1402, 1417, 1430, 1450, 1484, 1492, 1494, 1496, 1498, 1509, 1510, 1511, 1517, 1529, 1706, 3013, 3023, 3028, 3029, 3030, 3036, 3060, 3095, 3099, 3101, 3105, 3107, 3114, 3115, 3117, 3122, 3126, 3133, 3156, 3840
Zero-point energy: 742.7 kJ/mol
Entropy at 298.15 K (vibrations below 60 cm^-1 counted as 60): 482.2 J/(mol K)
Rotational constants (GHz): 1.753, 0.606, 0.542

O=C[C@@H](Cc1ccc(Cl)cc1)c1ccco1, C13H11ClO2:

27
O=C[C@@H](Cc1ccc(Cl)cc1)c1ccco1
C -0.1295 0.2882 1.3759
H -2.3609 -0.7074 -3.2937
C -0.3124 1.5694 0.6138
H -1.3845 -2.8712 1.5889
C 0.7103 -0.6286 -2.1102
C -0.7489 -2.0205 1.7841
C -0.2480 -1.3239 -2.9164
C 1.1135 -1.0459 2.9758
C -1.3871 -0.5950 -2.8548
H -1.7495 -0.7285 0.4034
Cl 0.5439 -3.6275 3.5276
H 1.9072 -1.1452 3.7012
O -1.2114 0.5039 -2.0703
H -1.3645 1.7309 0.3809
C 0.2853 -2.1256 2.7039
H 0.0162 2.4207 1.2081
C 0.0773 0.4662 -1.6208
H 1.7271 -0.9135 -1.9046
H 0.8754 2.9217 -2.4107
H 1.5438 1.4024 -0.4876
H 1.5394 0.9999 2.5220
C 0.4806 1.5617 -0.6998
H -0.1062 -2.2391 -3.4624
O -0.1574 3.8700 -0.9689
C 0.8985 0.1541 2.3077
C -0.9479 -0.8134 1.1260
C 0.3896 2.8963 -1.4191

Harmonic vibrations (cm^-1): 22, 40, 45, 56, 73, 110, 160, 183, 196, 260, 318, 368, 374, 403, 416, 441, 535, 606, 611, 642, 652, 698, 721, 738, 753, 823, 829, 842, 857, 870, 882, 899, 926, 960, 969, 983, 1027, 1036, 1038, 1083, 1102, 1120, 1125, 1177, 1186, 1197, 1234, 1236, 1261, 1287, 1308, 1321, 1344, 1363, 1411, 1422, 1439, 1491, 1532, 1548, 1621, 1643, 1648, 1782, 2935, 3027, 3069, 3119, 3174, 3178, 3211, 3212, 3258, 3269, 3292
Zero-point energy: 544.2 kJ/mol
Entropy at 298.15 K (vibrations below 60 cm^-1 counted as 60): 507.4 J/(mol K)
Rotational constants (GHz): 0.834, 0.271, 0.223